## Conformers (computed, gas phase, atoms numbered as in the SMILES, hydrogens last, machine-learned potential, ±0.1 kcal/mol)

### O=C(OCCO)OCCO

conformer: shape | ΔE (kcal/mol)
1: O1-C2-O3-C4 2°; C2-O3-C4-C5 88°; O3-C4-C5-O6 -59°; C4-C5-O6-H15 -32°; O1-C2-O7-C8 -5°; hydrogen bond O6-H···O1 2.14 Å | 0.00
2: O1-C2-O3-C4 -2°; C2-O3-C4-C5 -86°; O3-C4-C5-O6 -63°; C4-C5-O6-H15 58°; O1-C2-O7-C8 -1° | 0.29
3: O1-C2-O3-C4 -5°; C2-O3-C4-C5 73°; O3-C4-C5-O6 -93°; C4-C5-O6-H15 45°; O1-C2-O7-C8 -1°; hydrogen bond O6-H···O1 1.92 Å | 1.33
4: O1-C2-O3-C4 -4°; C2-O3-C4-C5 72°; O3-C4-C5-O6 -94°; C4-C5-O6-H15 46°; O1-C2-O7-C8 -2°; hydrogen bond O6-H···O1 1.92 Å | 1.48
5: O1-C2-O3-C4 1°; C2-O3-C4-C5 176°; O3-C4-C5-O6 -71°; C4-C5-O6-H15 170°; O1-C2-O7-C8 2° | 1.50

### FC(F)(F)[SiH2]OCc1ccco1

1: F1-C2-Si5-O6 58°; C2-Si5-O6-C7 -68°; Si5-O6-C7-C8 -41°; O6-C7-C8-C9 109° | 0.00
2: F1-C2-Si5-O6 65°; C2-Si5-O6-C7 65°; Si5-O6-C7-C8 55°; O6-C7-C8-C9 94° | 1.01
3: F1-C2-Si5-O6 -64°; C2-Si5-O6-C7 64°; Si5-O6-C7-C8 -111°; O6-C7-C8-C9 102° | 1.36
4: F1-C2-Si5-O6 173°; C2-Si5-O6-C7 71°; Si5-O6-C7-C8 -115°; O6-C7-C8-C9 -107° | 1.79
5: F1-C2-Si5-O6 -179°; C2-Si5-O6-C7 -69°; Si5-O6-C7-C8 -161°; O6-C7-C8-C9 3° | 2.30

### CC(C)c1ccc(O)o1

1: C1-C2-C4-C5 117°; C6-C7-O8-H19 -179° | 0.00
2: C1-C2-C4-C5 117°; C6-C7-O8-H19 -1° | 0.63
3: C1-C2-C4-C5 -62°; C6-C7-O8-H19 -179° | 1.45
4: C1-C2-C4-C5 -62°; C6-C7-O8-H19 0° | 2.12